Reaction thermochemistry, computed (gas phase, 298.15 K, from a machine-learned potential, ±0.7 kcal/mol):

{"reaction": "C=Cc1cc(C2CC2)on1 + chlorine (ClCl) → C=Cc1cc(C2CC2Cl)on1 + hydrogen chloride (Cl)", "reaction_enthalpy_kcal_per_mol": -27.5}